One bond to hydrogen stretched or pressed, computed positions (Å) and forces (eV/Å, ±0.009). Atoms in the order of the SMILES, hydrogens last

molecule                   bond     relaxed length (Å)  length (Å)  force on H, away from its neighbour (eV/Å)  energy above the relaxed shape (eV)
C#CC[C@H]1C=C[C@H](O)C=C1  C10–H20  1.08                1.00        3.86                                        0.15

## C#CC[C@H]1C=C[C@H](O)C=C1

C1: at (-2.39, -1.51, 2.74); force (0.05, 0.00, -0.06)
C2: at (-1.76, -1.58, 1.71); force (-0.04, 0.01, 0.06)
C3: at (-0.96, -1.63, 0.49); force (0.01, 0.01, -0.01)
C4: at (0.20, -0.62, 0.50); force (0.04, 0.00, -0.08)
C5: at (1.07, -0.82, -0.71); force (0.02, -0.01, -0.01)
C6: at (1.30, 0.12, -1.62); force (-0.02, -0.02, 0.04)
C7: at (0.77, 1.51, -1.54); force (-0.03, 0.03, 0.03)
O8: at (1.83, 2.47, -1.60); force (0.02, 0.01, 0.01)
C9: at (-0.07, 1.73, -0.31); force (0.06, -0.09, -0.07)
C10: at (-0.30, 0.79, 0.60); force (2.05, -0.75, -2.98)
H11: at (-2.95, -1.47, 3.64); force (-0.01, 0.00, 0.01)
H12: at (-1.60, -1.42, -0.37); force (0.00, -0.01, 0.00)
H13: at (-0.57, -2.63, 0.36); force (0.00, -0.01, 0.00)
H14: at (0.80, -0.84, 1.39); force (0.00, -0.01, 0.01)
H15: at (1.51, -1.81, -0.83); force (0.00, 0.00, 0.00)
H16: at (1.94, -0.09, -2.47); force (0.01, 0.00, -0.02)
H17: at (0.17, 1.73, -2.43); force (0.00, 0.00, -0.02)
H18: at (2.38, 2.33, -0.83); force (-0.01, 0.00, -0.02)
H19: at (-0.46, 2.73, -0.18); force (0.00, 0.01, 0.01)
H20: at (-0.86, 1.00, 1.40); force (-2.14, 0.82, 3.10)